Computed conformers (gas phase, atoms numbered as in the SMILES, hydrogens last, machine-learned potential, ±0.4 kJ/mol)

**C=C(C)[C@H]1C=C[C@@H](Br)C=C1**

| conformer | shape | energy above the lowest (kJ/mol) |
| --- | --- | --- |
| 1 | C1-C2-C4-C5 117° | 0.0 |
| 2 | C1-C2-C4-C5 -64° | 9.3 |

**CCn1cccc1C(C)(CC)CC**

| conformer | shape | energy above the lowest (kJ/mol) |
| --- | --- | --- |
| 1 | C1-C2-N3-C4 79°; C6-C7-C8-C9 -131°; C7-C8-C10-C11 -58°; C7-C8-C12-C13 -71° | 0.0 |
| 2 | C1-C2-N3-C4 71°; C6-C7-C8-C9 -1°; C7-C8-C10-C11 180°; C7-C8-C12-C13 -42° | 0.6 |
| 3 | C1-C2-N3-C4 -79°; C6-C7-C8-C9 132°; C7-C8-C10-C11 71°; C7-C8-C12-C13 -171° | 4.9 |
| 4 | C1-C2-N3-C4 -21°; C6-C7-C8-C9 -134°; C7-C8-C10-C11 -71°; C7-C8-C12-C13 -59° | 5.6 |
| 5 | C1-C2-N3-C4 87°; C6-C7-C8-C9 178°; C7-C8-C10-C11 60°; C7-C8-C12-C13 -61° | 6.2 |

**NC(=O)Nc1ccc(Cl)cc1**

| conformer | shape | energy above the lowest (kJ/mol) |
| --- | --- | --- |
| 1 | H12-N1-C2-O3 13°; N1-C2-N4-C5 -179°; C2-N4-C5-C6 -11° | 0.0 |
| 2 | H12-N1-C2-O3 15°; N1-C2-N4-C5 4°; C2-N4-C5-C6 -48° | 2.0 |

**CN(C)c1ccc(F)c(OC(F)(F)F)c1**

| conformer | shape | energy above the lowest (kJ/mol) |
| --- | --- | --- |
| 1 | C1-N2-C4-C5 -163°; C7-C9-O10-C11 96°; C9-O10-C11-F12 -55° | 0.0 |
| 2 | C1-N2-C4-C5 -18°; C7-C9-O10-C11 -178°; C9-O10-C11-F12 -62° | 4.1 |
| 3 | C1-N2-C4-C5 137°; C7-C9-O10-C11 171°; C9-O10-C11-F12 65° | 5.7 |
| 4 | C1-N2-C4-C5 1°; C7-C9-O10-C11 -174°; C9-O10-C11-F12 177° | 5.7 |

**FC(F)(F)O/C=C/C=C\C=C/Cl**

| conformer | shape | energy above the lowest (kJ/mol) |
| --- | --- | --- |
| 1 | F1-C2-O5-C6 180°; C2-O5-C6-C7 180°; C6-C7-C8-C9 180°; C8-C9-C10-C11 -180° | 0.0 |
| 2 | F1-C2-O5-C6 -180°; C2-O5-C6-C7 0°; C6-C7-C8-C9 -180°; C8-C9-C10-C11 179° | 4.9 |
| 3 | F1-C2-O5-C6 -60°; C2-O5-C6-C7 -180°; C6-C7-C8-C9 42°; C8-C9-C10-C11 -172° | 11.5 |
| 4 | F1-C2-O5-C6 61°; C2-O5-C6-C7 180°; C6-C7-C8-C9 -177°; C8-C9-C10-C11 55° | 15.1 |

**FC(F)(F)O/C=C/C=C\C=C\Cl**

| conformer | shape | energy above the lowest (kJ/mol) |
| --- | --- | --- |
| 1 | F1-C2-O5-C6 60°; C2-O5-C6-C7 180°; C6-C7-C8-C9 -180°; C8-C9-C10-C11 180° | 0.0 |
| 2 | F1-C2-O5-C6 180°; C2-O5-C6-C7 1°; C6-C7-C8-C9 -179°; C8-C9-C10-C11 -180° | 5.1 |
| 3 | F1-C2-O5-C6 -59°; C2-O5-C6-C7 -180°; C6-C7-C8-C9 42°; C8-C9-C10-C11 -174° | 12.1 |
| 4 | F1-C2-O5-C6 -60°; C2-O5-C6-C7 175°; C6-C7-C8-C9 -176°; C8-C9-C10-C11 44° | 12.7 |
| 5 | F1-C2-O5-C6 -59°; C2-O5-C6-C7 -3°; C6-C7-C8-C9 -174°; C8-C9-C10-C11 42° | 17.0 |